# Conformers, calculated (isolated molecules, atoms numbered as in the SMILES, hydrogens last, machine-learned potential, ±0.1 kcal/mol)

## NC[C@@H](C(N)=O)[C@@H]1CON(C=O)[C@@H]1NO

| conformer | shape | relative energy (kcal/mol) |
| --- | --- | --- |
| 1 | H16-N1-C2-C3 -168°; N1-C2-C3-C4 78°; C2-C3-C4-N5 -61°; C3-C4-N5-H21 17°; C2-C3-C7-C8 179°; hydrogen bond N5-H···N1 2.10 Å; hydrogen bond N14-H···O12 2.17 Å | 0.00 |
| 2 | H16-N1-C2-C3 -74°; N1-C2-C3-C4 -72°; C2-C3-C4-N5 44°; C3-C4-N5-H21 -7°; C2-C3-C7-C8 -95°; hydrogen bond N5-H···N1 2.03 Å; hydrogen bond O15-H···O6 1.81 Å | 1.38 |
| 3 | H16-N1-C2-C3 151°; N1-C2-C3-C4 61°; C2-C3-C4-N5 -83°; C3-C4-N5-H21 17°; C2-C3-C7-C8 -179°; hydrogen bond N14-H···O12 2.17 Å | 1.51 |
| 4 | H16-N1-C2-C3 71°; N1-C2-C3-C4 -72°; C2-C3-C4-N5 -149°; C3-C4-N5-H21 -171°; C2-C3-C7-C8 -86°; hydrogen bond N1-H···O6 2.25 Å; hydrogen bond O15-H···O12 1.78 Å | 2.16 |
| 5 | H16-N1-C2-C3 -75°; N1-C2-C3-C4 -68°; C2-C3-C4-N5 36°; C3-C4-N5-H21 0°; C2-C3-C7-C8 177°; hydrogen bond N5-H···N1 2.03 Å; hydrogen bond O15-H···O12 1.86 Å | 3.56 |

## NC[C@@H](C(N)=O)[C@@H]1CON(C=O)[C@H]1NO

| conformer | shape | relative energy (kcal/mol) |
| --- | --- | --- |
| 1 | H16-N1-C2-C3 -80°; N1-C2-C3-C4 -71°; C2-C3-C4-N5 42°; C3-C4-N5-H21 -5°; C2-C3-C7-C8 171°; hydrogen bond N5-H···N1 2.03 Å; hydrogen bond O15-H···O12 1.77 Å | 0.00 |
| 2 | H16-N1-C2-C3 73°; N1-C2-C3-C4 82°; C2-C3-C4-N5 -63°; C3-C4-N5-H21 17°; C2-C3-C7-C8 175°; hydrogen bond N5-H···N1 2.14 Å | 3.48 |
| 3 | H16-N1-C2-C3 -86°; N1-C2-C3-C4 62°; C2-C3-C4-N5 -89°; C3-C4-N5-H21 16°; C2-C3-C7-C8 -179° | 4.77 |
| 4 | H16-N1-C2-C3 -64°; N1-C2-C3-C4 57°; C2-C3-C4-N5 -148°; C3-C4-N5-H21 -175°; C2-C3-C7-C8 -80° | 5.66 |
| 5 | H16-N1-C2-C3 -57°; N1-C2-C3-C4 175°; C2-C3-C4-N5 -90°; C3-C4-N5-H21 172°; C2-C3-C7-C8 -164°; hydrogen bond N1-H···O15 2.18 Å | 6.60 |

## NC[C@@H](C(N)=O)[C@H]1CON(C=O)[C@@H]1NO

| conformer | shape | relative energy (kcal/mol) |
| --- | --- | --- |
| 1 | H16-N1-C2-C3 -173°; N1-C2-C3-C4 78°; C2-C3-C4-N5 -54°; C3-C4-N5-H21 174°; C2-C3-C7-C8 -57°; hydrogen bond N5-H···N1 2.10 Å | 0.00 |
| 2 | H16-N1-C2-C3 -156°; N1-C2-C3-C4 177°; C2-C3-C4-N5 -91°; C3-C4-N5-H21 4°; C2-C3-C7-C8 -172°; hydrogen bond O15-H···O12 1.86 Å | 1.12 |
| 3 | H16-N1-C2-C3 55°; N1-C2-C3-C4 56°; C2-C3-C4-N5 -136°; C3-C4-N5-H21 -173°; C2-C3-C7-C8 66°; hydrogen bond N5-H···O12 2.15 Å | 2.21 |
| 4 | H16-N1-C2-C3 165°; N1-C2-C3-C4 62°; C2-C3-C4-N5 -122°; C3-C4-N5-H21 177°; C2-C3-C7-C8 -51°; hydrogen bond O15-H···O12 1.86 Å | 2.43 |
| 5 | H16-N1-C2-C3 -69°; N1-C2-C3-C4 161°; C2-C3-C4-N5 -130°; C3-C4-N5-H21 -18°; C2-C3-C7-C8 66°; hydrogen bond N5-H···O12 2.21 Å | 3.46 |